**Calculated geometry (isolated molecules, Å, at the energy minimum)**

CN[C@H](O)Cn1nnnc1[C@H](SC)Sc1nn[nH]n1, C7H13N9OS2:

Rotational constants (GHz): 0.353, 0.298, 0.241

32
C7H13N9OS2
C -0.04 -0.16 1.99
S -1.81 -0.09 2.29
H -0.86 0.86 -1.08
H -1.24 0.44 4.57
H 1.10 0.04 -1.72
C 0.37 -1.30 1.13
S 0.51 1.45 1.27
N 1.41 -2.05 1.44
H -1.36 1.91 3.56
N 3.19 1.08 1.80
C -1.79 0.94 3.77
H -1.43 -2.09 -1.56
H -2.83 1.06 4.07
N 0.64 -2.74 -0.47
H 0.48 -0.29 2.93
N 4.22 0.58 1.18
N 3.79 0.23 -0.02
C -1.21 -1.26 -0.89
H -2.09 -1.06 -0.28
O 0.39 -0.17 -2.35
H -1.87 -0.65 -3.33
C -1.83 1.39 -3.43
C -0.87 -0.02 -1.72
N 2.52 0.47 -0.24
N -0.12 -1.71 -0.05
H 4.39 -0.22 -0.69
C 2.16 1.01 0.93
N -1.91 0.13 -2.69
H -0.87 1.53 -3.93
H -1.98 2.22 -2.74
N 1.55 -2.93 0.43
H -2.62 1.41 -4.17

CN[C@H](O)ON(C#N)[C@H]1OC[C@](Br)(CCO)CS1, C9H16BrN3O4S:

Rotational constants (GHz): 0.463, 0.213, 0.173

34
C9H16BrN3O4S
H -0.29 4.31 0.62
H 0.59 4.62 2.13
H -2.45 -3.12 -1.94
C -0.57 -2.49 -1.81
C 0.84 -3.60 0.96
S 0.41 -0.52 1.96
H 1.40 2.30 2.15
N 0.79 -2.55 0.10
O -0.14 -3.75 -2.17
C 1.08 2.77 1.21
H 0.07 -1.69 -2.18
C 1.88 0.83 -0.12
C -2.51 -1.05 -1.93
O -0.99 3.29 2.29
H 2.59 0.83 0.71
H -1.63 3.99 2.47
H 1.95 3.25 0.77
H 2.35 1.28 -0.99
O 1.55 -0.50 -0.47
Br -0.17 2.38 -1.35
H -3.45 -0.98 -2.47
O -0.55 -2.36 -0.34
N -1.89 -2.33 -2.24
N 0.96 -4.51 1.67
H -0.92 0.14 0.10
H 2.33 -1.63 1.08
C 1.37 -1.33 0.64
H -1.13 1.23 1.49
H -1.86 -0.25 -2.29
C -0.41 0.68 0.89
H 0.78 -3.83 -1.92
H -2.70 -0.89 -0.87
C 0.08 3.85 1.54
C 0.64 1.63 0.30

CN[C@H](OC(F)(F)F)N1CCC[C@]1(N[C@@H]1CCCN1)C(=O)SC, C13H23F3N4O2S:

Rotational constants (GHz): 0.272, 0.224, 0.204

46
C13H23F3N4O2S
H 1.22 -0.84 0.38
H 1.74 1.24 -2.40
C 0.33 0.15 -1.13
O -0.98 -1.00 0.95
C -0.15 -1.13 -1.83
H 3.90 1.61 2.68
H 0.55 -4.56 -2.80
C -1.29 1.94 -1.20
N 1.56 1.64 1.36
H -2.01 1.60 -1.95
C 2.24 0.92 0.28
H -0.95 -3.84 -2.15
H 1.34 -0.04 2.67
H 3.74 -0.11 3.08
C -0.04 -3.65 -2.71
H -3.86 -0.32 2.34
S 0.99 -2.47 -1.83
C 0.67 1.16 -2.26
F -2.01 -2.79 0.10
H -4.55 1.17 1.68
H -2.09 1.30 1.72
C 3.36 0.69 2.44
C -1.80 0.01 0.21
C -3.91 0.32 1.46
F -2.47 -2.20 2.11
H 1.61 1.52 3.47
C -1.49 -2.21 1.19
O -1.23 -1.19 -2.37
F -0.53 -2.99 1.65
C 3.50 0.36 0.95
H -2.42 -0.56 -0.49
C 1.87 0.92 2.59
N -2.61 0.81 1.02
H 2.48 1.63 -0.51
C -0.03 2.46 -1.85
H 0.23 0.80 -3.19
H 3.53 -0.72 0.78
H -0.29 -3.27 -3.70
H -0.23 3.11 -2.70
H -1.78 2.67 -0.56
N 1.49 -0.17 -0.33
H 4.41 0.78 0.51
H -4.37 -0.25 0.65
H 0.57 3.01 -1.12
N -0.78 0.82 -0.40
H 0.57 1.68 1.17

CN[C@H](OC(F)(F)F)N1CCC[C@@]1(N[C@H]1CCCN1)C(=O)SC, C13H23F3N4O2S:

Rotational constants (GHz): 0.295, 0.208, 0.162

46
C13H23F3N4O2S
F 4.18 -0.23 0.66
H 1.45 1.26 -2.24
C -1.66 3.16 1.76
H 1.26 -2.38 3.07
C -1.19 -0.77 -1.63
O -2.12 -0.22 -2.14
H 0.98 -1.54 -3.40
H -2.50 3.24 2.44
H -3.03 3.89 0.20
C 0.80 0.42 -2.51
C 1.42 -1.10 0.68
H -3.54 -2.31 -1.37
C -2.16 3.24 0.32
C 1.62 -0.77 -2.95
H 0.04 1.77 2.00
H 0.06 0.78 -3.23
C 2.18 -1.26 -1.62
H 3.06 -0.67 -1.35
H -1.71 0.04 0.66
H -0.95 3.95 2.00
C 3.30 0.13 1.61
H 2.45 -2.32 -1.63
H -2.97 -3.94 -1.81
N 1.08 -1.03 -0.67
H -0.39 -1.83 3.39
C -2.81 -2.88 -1.94
C 0.10 -0.03 -1.22
H -1.37 3.60 -0.34
C -1.04 1.75 1.85
H -2.89 -2.62 -3.00
H -0.29 -2.01 1.08
H 0.93 -0.67 3.39
H 2.21 -1.85 0.80
H -1.46 1.18 2.67
C -1.39 1.07 0.51
H -2.68 1.68 -0.94
N -0.24 1.10 -0.41
H 0.58 1.49 0.01
N -2.52 1.85 0.04
S -1.15 -2.53 -1.35
O 2.05 0.18 1.17
F 3.47 -0.75 2.61
N 0.28 -1.29 1.50
F 3.65 1.32 2.06
C 0.55 -1.57 2.91
H 2.40 -0.52 -3.66

CN[C@H](OC(F)(F)F)N1CCC[C@@]1(N[C@@H]1CCCN1)C(=O)SC, C13H23F3N4O2S:

Rotational constants (GHz): 0.375, 0.161, 0.139

46
C13H23F3N4O2S
F -4.39 1.50 3.35
N 1.90 -1.20 -1.69
N 0.21 0.50 -1.10
C 0.43 0.43 0.32
C 2.01 -0.76 -4.07
H 2.14 0.85 -1.76
C 1.33 0.14 -1.93
C -3.64 0.62 2.71
N -2.49 0.32 -0.24
H 2.56 0.71 0.70
H -3.60 2.15 -0.37
H 1.45 2.87 2.21
H -1.93 -0.57 1.51
O -2.78 1.28 1.94
C -2.83 1.58 -0.90
C 0.96 0.15 -3.42
H -3.19 1.36 -1.91
C 2.73 -1.43 -2.87
C 1.30 1.79 2.16
H 3.70 -0.97 -2.71
H 0.21 -3.33 2.49
H -0.26 0.59 3.09
C -0.17 1.44 2.40
H -0.61 -0.05 -1.33
H 1.70 2.10 0.05
H 2.89 -2.50 -3.01
O -0.23 -1.89 0.32
H 1.94 1.34 2.92
H 1.88 -3.57 3.05
H 2.72 -0.19 -4.68
C 0.51 -1.05 0.79
H -0.04 -0.27 -3.53
F -4.46 -0.19 2.01
F -3.04 -0.16 3.62
H -3.27 -0.32 -0.23
H 1.55 -1.50 -4.72
C -1.95 0.43 1.06
H -0.74 2.26 2.80
H 1.13 -1.86 -1.68
S 1.64 -1.44 2.09
N -0.67 1.09 1.06
H 1.49 -3.70 1.32
C 1.26 -3.19 2.25
C 1.63 1.27 0.75
H -1.93 2.19 -0.98
H 0.94 1.16 -3.83

CN[C@](OC)(c1ccccn1)[C@H]1C[C@H]([Si](C)(C)CNN)CN1C=O, C16H29N5O2Si:

Rotational constants (GHz): 0.305, 0.171, 0.140

53
C16H29N5O2Si
H -0.46 3.36 2.01
N 0.79 0.66 3.42
C -4.85 -1.11 -0.52
H -0.94 0.79 0.29
H 0.78 3.36 3.26
H 3.45 1.48 2.47
C -1.07 -3.83 -1.68
C -0.18 0.94 -0.47
C -2.14 -1.39 -0.70
C -0.63 -1.55 -0.92
H 1.47 -2.43 1.46
H 3.03 0.09 -0.74
C -4.16 -0.98 -1.72
H -0.63 -4.60 -2.33
N -0.31 -2.61 -1.83
H 0.45 -0.29 3.38
H -0.93 1.69 3.61
C -0.12 -0.21 -1.49
H -0.74 -0.01 -2.37
C 2.13 0.63 -1.04
C -2.75 -1.52 0.54
O -0.11 -1.83 0.38
H -1.00 -4.18 -0.65
H -4.63 -1.49 1.58
H -4.68 -0.77 -2.64
H 3.65 3.24 2.41
C 3.38 2.35 1.82
N -0.24 1.51 2.90
H 2.70 -0.28 -3.37
H 1.90 -1.94 -0.20
H 0.66 4.11 -0.52
H 2.39 3.96 -0.78
Si 1.67 2.51 1.11
H 2.44 1.52 -1.58
H 4.13 2.25 1.03
H -0.38 1.87 -1.00
N 1.28 -0.21 -1.90
O 0.92 -1.03 -4.00
C -4.13 -1.39 0.63
C 1.23 0.96 0.15
H 1.28 0.13 0.86
H 1.12 -3.49 0.08
C 1.65 -0.52 -3.16
H 1.79 4.92 0.56
N -2.83 -1.12 -1.82
H -2.13 -3.73 -1.93
C 0.35 2.77 2.44
C 1.62 4.01 -0.01
H -5.92 -0.99 -0.50
H 0.99 0.88 4.39
H -0.28 -2.27 -2.78
C 1.17 -2.46 0.41
H -2.14 -1.74 1.41